Calculated bonds broken and formed (gas phase, 298.15 K, bond dissociation enthalpies in kcal/mol, from a machine-learned potential, ±0.5 kcal/mol)

CC(C)OC(=O)C[N+](=O)[O-] + ClCl → Cl + CC(C)OC(=O)C(Cl)[N+](=O)[O-]; broken H-C in CC(C)OC(=O)C[N+](=O)[O-] 99.1, Cl-Cl in ClCl 57.8; formed H-Cl in Cl 103.0, C-Cl in CC(C)OC(=O)C(Cl)[N+](=O)[O-] 75.0; ΔH 156.9 - 178.0 = -21.1 kcal/mol

COC(=O)CNCCN + BrBr → COC(=O)CNBr + NCCBr; broken N-C in COC(=O)CNCCN 84.0, Br-Br in BrBr 46.0; formed N-Br in COC(=O)CNBr 49.3, C-Br in NCCBr 72.3; ΔH 130.0 - 121.6 = 8.4 kcal/mol